# Computed deprotonation enthalpies (isolated molecules, 298.15 K, machine-learned potential, ±0.5 kcal/mol)

## CS(=O)(=O)CC1CCO1

ion formed	atom	deprotonation enthalpy (kcal/mol)
CS(=O)(=O)[CH-]C1CCO1	C	357.7
[CH2-]S(=O)(=O)CC1CCO1	C	364.2

## CN(C)CS(C)(=O)=O

ion formed	atom	deprotonation enthalpy (kcal/mol)
[CH2-]S(=O)(=O)CN(C)C	C	365.7
CN(C)[CH-]S(C)(=O)=O	C	368.7

## NC(=O)N1CCNCC1

ion formed	atom	deprotonation enthalpy (kcal/mol)
[NH-]C(=O)N1CCNCC1	N	358.2
NC(=O)N1CC[N-]CC1	N	381.2

## O=S(=O)(O)OCS

ion formed	atom	deprotonation enthalpy (kcal/mol)
O=S(=O)([O-])OCS	O	309.7
O=S(=O)(O)OC[S-]	S	317.4

## CC#CCC(=O)Cl

ion formed	atom	deprotonation enthalpy (kcal/mol)
CC#C[CH-]C(=O)Cl	C	338.4

## OCCS

ion formed	atom	deprotonation enthalpy (kcal/mol)
OCC[S-]	S	345.5

## O=C1CC(Br)C(=O)O1

ion formed	atom	deprotonation enthalpy (kcal/mol)
O=C1C[C-](Br)C(=O)O1	C	340.0